# Proton affinities (calculated, isolated molecules, 298.15 K, from a machine-learned potential, ±0.6 kcal/mol)

## NC(Br)c1ccnnc1C=O

| ion formed | atom | proton affinity (kcal/mol) |
| --- | --- | --- |
| NC(Br)c1ccn[nH+]c1C=O | N | 215.3 |
| NC(Br)c1cc[nH+]nc1C=O | N | 214.9 |
| [NH3+]C(Br)c1ccnnc1C=O | N | 208.8 |

## NC(C(=NO)S(=O)(=O)Nc1cccnc1)C1CCCCOC1

| ion formed | atom | proton affinity (kcal/mol) |
| --- | --- | --- |
| [NH3+]C(C(=NO)S(=O)(=O)Nc1cccnc1)C1CCCCOC1 | N | 229.1 |
| NC(C(=NO)S(=O)(=O)Nc1ccc[nH+]c1)C1CCCCOC1 | N | 224.9 |
| NC(C(=[NH+]O)S(=O)(=O)Nc1cccnc1)C1CCCCOC1 | N | 212.1 |

## NC(C12CCCC1NCN2)S(N)(=O)=O

| ion formed | atom | proton affinity (kcal/mol) |
| --- | --- | --- |
| NC(C12CCCC1[NH2+]CN2)S(N)(=O)=O | N | 232.5 |
| NC(C12CCCC1NC[NH2+]2)S(N)(=O)=O | N | 231.1 |
| NS(=O)(=O)C([NH3+])C12CCCC1NCN2 | N | 222.2 |

## NC(C=O)c1ccoc1

| ion formed | atom | proton affinity (kcal/mol) |
| --- | --- | --- |
| [NH3+]C(C=O)c1ccoc1 | N | 217.0 |

## NC(C=O)c1nnno1

| ion formed | atom | proton affinity (kcal/mol) |
| --- | --- | --- |
| [NH3+]C(C=O)c1nnno1 | N | 203.6 |
| NC(C=O)c1[nH+]nno1 | N | 196.9 |
| NC(C=O)c1n[nH+]no1 | N | 184.4 |
| NC(C=O)c1nn[nH+]o1 | N | 174.2 |

## NC(CF)(c1nnsn1)c1nnc([N+](=O)[O-])o1

| ion formed | atom | proton affinity (kcal/mol) |
| --- | --- | --- |
| [NH3+]C(CF)(c1nnsn1)c1nnc([N+](=O)[O-])o1 | N | 203.9 |
| NC(CF)(c1nnsn1)c1[nH+]nc([N+](=O)[O-])o1 | N | 201.4 |
| NC(CF)(c1nsn[nH+]1)c1nnc([N+](=O)[O-])o1 | N | 199.4 |
| NC(CF)(c1nnsn1)c1n[nH+]c([N+](=O)[O-])o1 | N | 194.6 |
| NC(CF)(c1nns[nH+]1)c1nnc([N+](=O)[O-])o1 | N | 190.9 |
| NC(CF)(c1n[nH+]sn1)c1nnc([N+](=O)[O-])o1 | N | 184.4 |

## NC(CO)C1CC1

| ion formed | atom | proton affinity (kcal/mol) |
| --- | --- | --- |
| [NH3+]C(CO)C1CC1 | N | 225.1 |

## NC(CP(CO)c1ccncc1Br)C(F)(F)F

| ion formed | atom | proton affinity (kcal/mol) |
| --- | --- | --- |
| NC(CP(CO)c1cc[nH+]cc1Br)C(F)(F)F | N | 226.3 |
| NC(C[PH+](CO)c1ccncc1Br)C(F)(F)F | P | 220.9 |
| [NH3+]C(CP(CO)c1ccncc1Br)C(F)(F)F | N | 219.9 |